**Computed conformers (gas phase, atoms numbered as in the SMILES, hydrogens last, machine-learned potential, ±0.4 kJ/mol)**

CCO[C@@H]1CCN([Si](C)(C)C)[C@H]1S(=O)(=O)c1ccnnc1P(C)C:

{"conformer": "1", "shape": "C1-C2-O3-C4 -178°; C2-O3-C4-C5 -167°; C6-N7-Si8-C9 63°; N7-C12-S13-O14 -177°; C12-S13-C16-C17 105°", "delta_e_kj_per_mol": 0.00}
{"conformer": "2", "shape": "C1-C2-O3-C4 72°; C2-O3-C4-C5 -171°; C6-N7-Si8-C9 -179°; N7-C12-S13-O14 50°; C12-S13-C16-C17 105°", "delta_e_kj_per_mol": 3.52}
{"conformer": "3", "shape": "C1-C2-O3-C4 -180°; C2-O3-C4-C5 -82°; C6-N7-Si8-C9 -62°; N7-C12-S13-O14 50°; C12-S13-C16-C17 104°", "delta_e_kj_per_mol": 6.18}
{"conformer": "4", "shape": "C1-C2-O3-C4 -81°; C2-O3-C4-C5 -87°; C6-N7-Si8-C9 176°; N7-C12-S13-O14 49°; C12-S13-C16-C17 104°", "delta_e_kj_per_mol": 10.70}
{"conformer": "5", "shape": "C1-C2-O3-C4 71°; C2-O3-C4-C5 -99°; C6-N7-Si8-C9 -155°; N7-C12-S13-O14 56°; C12-S13-C16-C17 -114°", "delta_e_kj_per_mol": 13.12}

CCO[C@@H]1CCN[C@@H](C(=O)Oc2ccc(Br)c3nonc23)C1:

{"conformer": "1", "shape": "C1-C2-O3-C4 -84°; C2-O3-C4-C5 -85°; N7-C8-C9-O10 137°; C8-C9-O11-C12 -174°; C9-O11-C12-C13 -110°; O3 on C4 axial; C9 on C8 equatorial", "delta_e_kj_per_mol": 0.00}
{"conformer": "2", "shape": "C1-C2-O3-C4 177°; C2-O3-C4-C5 -167°; N7-C8-C9-O10 27°; C8-C9-O11-C12 10°; C9-O11-C12-C13 -118°; O3 on C4 axial; C9 on C8 equatorial", "delta_e_kj_per_mol": 10.35}
{"conformer": "3", "shape": "C1-C2-O3-C4 173°; C2-O3-C4-C5 -170°; N7-C8-C9-O10 4°; C8-C9-O11-C12 -175°; C9-O11-C12-C13 -113°", "delta_e_kj_per_mol": 11.71}
{"conformer": "4", "shape": "C1-C2-O3-C4 -78°; C2-O3-C4-C5 -82°; N7-C8-C9-O10 2°; C8-C9-O11-C12 -174°; C9-O11-C12-C13 -115°", "delta_e_kj_per_mol": 12.77}
{"conformer": "5", "shape": "C1-C2-O3-C4 -180°; C2-O3-C4-C5 -82°; N7-C8-C9-O10 149°; C8-C9-O11-C12 173°; C9-O11-C12-C13 118°", "delta_e_kj_per_mol": 19.54}

CCO[C@@H]1CCN[C@H](C(=O)Oc2ccc(Br)c3nonc23)C1:

{"conformer": "1", "shape": "C1-C2-O3-C4 170°; C2-O3-C4-C5 -172°; N7-C8-C9-O10 -140°; C8-C9-O11-C12 172°; C9-O11-C12-C13 112°; O3 on C4 equatorial; C9 on C8 equatorial", "delta_e_kj_per_mol": 0.00}
{"conformer": "2", "shape": "C1-C2-O3-C4 174°; C2-O3-C4-C5 -165°; N7-C8-C9-O10 12°; C8-C9-O11-C12 176°; C9-O11-C12-C13 115°; O3 on C4 equatorial; C9 on C8 equatorial", "delta_e_kj_per_mol": 0.81}
{"conformer": "3", "shape": "C1-C2-O3-C4 -175°; C2-O3-C4-C5 -73°; N7-C8-C9-O10 -142°; C8-C9-O11-C12 -176°; C9-O11-C12-C13 -118°; O3 on C4 equatorial; C9 on C8 equatorial", "delta_e_kj_per_mol": 4.25}
{"conformer": "4", "shape": "C1-C2-O3-C4 -84°; C2-O3-C4-C5 -87°; N7-C8-C9-O10 -141°; C8-C9-O11-C12 172°; C9-O11-C12-C13 110°; O3 on C4 equatorial; C9 on C8 equatorial", "delta_e_kj_per_mol": 6.12}
{"conformer": "5", "shape": "C1-C2-O3-C4 -85°; C2-O3-C4-C5 -86°; N7-C8-C9-O10 14°; C8-C9-O11-C12 177°; C9-O11-C12-C13 115°; O3 on C4 equatorial; C9 on C8 equatorial", "delta_e_kj_per_mol": 6.62}